# Conformers, computed (isolated molecules, atoms numbered as in the SMILES, hydrogens last, from a machine-learned potential, ±0.1 kcal/mol)

## O=S(=O)(c1ccn[nH]1)[C@@H]1CC[C@@H]2CCC[C@]23SCCCCC[C@H]13

conformer: shape | energy above the lowest (kcal/mol)
1: O1-S2-C4-C5 43°; O1-S2-C9-C10 -179° | 0.00
2: O1-S2-C4-C5 50°; O1-S2-C9-C10 -59° | 1.08
3: O1-S2-C4-C5 40°; O1-S2-C9-C10 175° | 1.30
4: O1-S2-C4-C5 29°; O1-S2-C9-C10 58° | 2.42
5: O1-S2-C4-C5 170°; O1-S2-C9-C10 53° | 3.19

## O=S(=O)(c1ccn[nH]1)[C@@H]1CC[C@H]2CCC[C@@]23SCCCCC[C@H]13

1: O1-S2-C4-C5 -48°; O1-S2-C9-C10 -30° | 0.00
2: O1-S2-C4-C5 35°; O1-S2-C9-C10 127° | 0.25
3: O1-S2-C4-C5 162°; O1-S2-C9-C10 -21° | 0.41
4: O1-S2-C4-C5 -33°; O1-S2-C9-C10 71° | 1.09

## O=S(=O)(c1ccnc(S)n1)[C@@H]1CCC[C@@H](S)[C@@H](C(F)(F)F)C1

1: O1-S2-C4-C5 -22°; N7-C8-S9-H25 180°; O1-S2-C11-C12 73°; C14-C15-S16-H34 -166°; C15-C17-C18-F19 63° | 0.00
2: O1-S2-C4-C5 -15°; N7-C8-S9-H25 0°; O1-S2-C11-C12 72°; C14-C15-S16-H34 31°; C15-C17-C18-F19 69° | 1.67
3: O1-S2-C4-C5 112°; N7-C8-S9-H25 1°; O1-S2-C11-C12 -47°; C14-C15-S16-H34 -173°; C15-C17-C18-F19 -53° | 2.37
4: O1-S2-C4-C5 -126°; N7-C8-S9-H25 0°; O1-S2-C11-C12 78°; C14-C15-S16-H34 -52°; C15-C17-C18-F19 -56° | 3.30
5: O1-S2-C4-C5 -29°; N7-C8-S9-H25 179°; O1-S2-C11-C12 75°; C14-C15-S16-H34 59°; C15-C17-C18-F19 -53° | 3.37

## O=S(=O)(c1ccnc(S)n1)[C@@H]1CCC[C@H](S)[C@@H](C(F)(F)F)C1

1: O1-S2-C4-C5 -12°; N7-C8-S9-H25 -176°; O1-S2-C11-C12 -60°; C14-C15-S16-H34 171°; C15-C17-C18-F19 67° | 0.00
2: O1-S2-C4-C5 117°; N7-C8-S9-H25 -178°; O1-S2-C11-C12 -66°; C14-C15-S16-H34 -75°; C15-C17-C18-F19 69° | 0.42
3: O1-S2-C4-C5 117°; N7-C8-S9-H25 4°; O1-S2-C11-C12 166°; C14-C15-S16-H34 -58°; C15-C17-C18-F19 63° | 0.62
4: O1-S2-C4-C5 -107°; N7-C8-S9-H25 -1°; O1-S2-C11-C12 -175°; C14-C15-S16-H34 -56°; C15-C17-C18-F19 64° | 0.78
5: O1-S2-C4-C5 -108°; N7-C8-S9-H25 179°; O1-S2-C11-C12 -175°; C14-C15-S16-H34 -54°; C15-C17-C18-F19 -58° | 0.80

## O=S(=O)(c1ccnc(S)n1)[C@@H]1CCC[C@H](S)[C@H](C(F)(F)F)C1

1: O1-S2-C4-C5 108°; N7-C8-S9-H25 0°; O1-S2-C11-C12 -62°; C14-C15-S16-H34 171°; C15-C17-C18-F19 168° | 0.00
2: O1-S2-C4-C5 111°; N7-C8-S9-H25 -179°; O1-S2-C11-C12 -63°; C14-C15-S16-H34 171°; C15-C17-C18-F19 48° | 0.12
3: O1-S2-C4-C5 24°; N7-C8-S9-H25 -1°; O1-S2-C11-C12 49°; C14-C15-S16-H34 172°; C15-C17-C18-F19 -73° | 0.38
4: O1-S2-C4-C5 -27°; N7-C8-S9-H25 2°; O1-S2-C11-C12 74°; C14-C15-S16-H34 44°; C15-C17-C18-F19 164° | 1.07
5: O1-S2-C4-C5 111°; N7-C8-S9-H25 0°; O1-S2-C11-C12 164°; C14-C15-S16-H34 166°; C15-C17-C18-F19 166° | 1.17

## O=S(=O)(c1ccncc1)[C@@H]1C[C@@H]2CCCCC[C@@H]2N1

1: O1-S2-C4-C5 -33°; O1-S2-C10-C11 168° | 0.00
2: O1-S2-C4-C5 158°; O1-S2-C10-C11 -73° | 0.87
3: O1-S2-C4-C5 158°; O1-S2-C10-C11 -76° | 1.08
4: O1-S2-C4-C5 31°; O1-S2-C10-C11 168° | 1.18
5: O1-S2-C4-C5 32°; O1-S2-C10-C11 74° | 1.44